# Conformers, computed (isolated molecules, atoms numbered as in the SMILES, hydrogens last, from a machine-learned potential, ±0.4 kJ/mol)

## N#C[C@@H](N)[C@]1(C[C@H](Cc2nn[nH]n2)C(F)(F)F)CCCNC1

conformer,shape,ΔE (kJ/mol)
1,C2-C3-N4-H24 -71°; C2-C3-C5-C6 -73°; C3-C5-C6-C7 53°; C5-C6-C7-C8 -156°; C6-C7-C8-C9 68°; C3 on C5 axial; C6 on C5 equatorial; hydrogen bond N4-H···N10 2.13 Å,0.0
2,C2-C3-N4-H24 70°; C2-C3-C5-C6 -66°; C3-C5-C6-C7 139°; C5-C6-C7-C8 -153°; C6-C7-C8-C9 62°; C3 on C5 axial; C6 on C5 equatorial,4.7
3,C2-C3-N4-H24 -166°; C2-C3-C5-C6 -176°; C3-C5-C6-C7 -85°; C5-C6-C7-C8 -166°; C6-C7-C8-C9 63°; C3 on C5 equatorial; C6 on C5 axial,7.7
4,C2-C3-N4-H24 72°; C2-C3-C5-C6 178°; C3-C5-C6-C7 161°; C5-C6-C7-C8 -81°; C6-C7-C8-C9 -42°; C3 on C5 equatorial; C6 on C5 axial,9.1
5,C2-C3-N4-H24 57°; C2-C3-C5-C6 -71°; C3-C5-C6-C7 72°; C5-C6-C7-C8 -103°; C6-C7-C8-C9 -48°,18.3

## C1CC[C@@H]2SC[C@@H]3NCN[C@@H]3[C@@H]2SC1

conformer,shape,ΔE (kJ/mol)
1,differs in other angles,0.0
2,differs in other angles,2.1
3,differs in other angles,5.9
4,differs in other angles,13.6
5,differs in other angles,22.3

## C1CC[C@@H]2SC[C@@H]3NCN[C@@H]3[C@H]2SC1

conformer,shape,ΔE (kJ/mol)
1,differs in other angles,0.0
2,differs in other angles,3.0
3,differs in other angles,11.7
4,differs in other angles,11.8
5,differs in other angles,16.7

## C1CC[C@@H]2SC[C@H]3NCN[C@@H]3[C@@H]2SC1

conformer,shape,ΔE (kJ/mol)
1,C3 on C4 equatorial; N8 on C7 equatorial; N10 on C11 equatorial; S13 on C12 axial,0.0
2,C3 on C4 equatorial; N8 on C7 equatorial; N10 on C11 equatorial; S13 on C12 axial,14.2
3,differs in other angles,26.9
4,differs in other angles,29.4